**Calculated enthalpies of homolysis of C#CCCC(O)(O)CC (gas phase, 298.15 K, ±0.5 kcal/mol)**

bond  radicals formed            enthalpy of homolysis (kcal/mol)
C-H   [C]#CCCC(O)(O)CC + [H]     133.3
C-C   [C]#C + [CH2]CC(O)(O)CC    125.4
O-H   C#CCCC([O])(O)CC + [H]     108.0
C-H   C#CC[CH]C(O)(O)CC + [H]    101.6
C-H   C#CCCC(O)(O)C[CH2] + [H]   100.8
C-O   C#CCC[C](O)CC + [OH]       100.0
C-H   C#CCCC(O)(O)[CH]C + [H]    100.0
C-C   C#CCCC([CH2])(O)O + [CH3]  91.0
C-C   C#CC[CH2] + CC[C](O)O      90.3
C-H   C#C[CH]CC(O)(O)CC + [H]    89.1
C-C   C#CCC[C](O)O + [CH2]C      88.5
C-C   C#C[CH2] + [CH2]C(O)(O)CC  80.8